**Geometry (computed, isolated molecules, Å, at the energy minimum)**

CP(C)[C@@]12CCCC[C@@H]1CCOC2, C11H21OP:

34
C11H21OP
H 0.1496 -1.7645 -1.5261
H -1.8120 2.3454 1.1485
H 0.4615 0.9599 2.6260
H 3.6690 -0.8559 -0.8535
H -0.6272 -1.1710 2.0612
C 1.9183 -2.3801 0.9213
H 2.9442 -2.5879 1.2239
H -1.6525 1.8070 -2.0168
C -1.6069 0.9656 -1.3204
C 0.0827 2.1673 0.1276
C -0.0256 -0.3817 0.1393
H 0.4951 0.8711 -1.5319
P 1.7885 -0.5690 0.6092
H -1.2232 1.0085 3.1175
H 2.1907 -1.1332 -1.7840
C 2.6485 -0.5081 -1.0170
C -0.5191 -1.5806 -0.6748
H -1.8972 -0.3440 1.1914
H 1.1410 2.1864 0.4011
C -0.5627 0.9801 2.2494
H 1.6829 -2.9926 0.0513
C -0.7551 2.2334 1.4022
H -1.2239 -0.4731 -2.8812
H -2.3716 1.1308 -0.5610
O -1.8407 -1.4243 -1.1608
H -2.9364 -0.3258 -2.4447
C -0.2100 0.9100 -0.6947
C -1.9236 -0.3246 -2.0468
H -0.5423 -2.4755 -0.0559
C -0.8358 -0.2901 1.4466
H 1.2681 -2.6668 1.7473
H -0.4793 3.1186 1.9770
H -0.1021 3.0475 -0.4931
H 2.7069 0.5173 -1.3779

Rotational constants (GHz): 0.857, 0.692, 0.542

CP(C)[C@@]12CCCC[C@H]1CCOC2, C11H21OP:

34
C11H21OP
H 3.4861 -0.3084 1.0126
H -1.4210 -0.4188 -2.0024
O -1.8248 1.7041 -0.3161
C -0.8406 -0.9876 2.6999
C -0.6846 1.5997 0.5111
C 1.2763 -1.0024 -1.5670
H -0.0185 2.4550 0.3169
H -0.4467 0.5066 -3.1354
C 1.4622 0.4273 1.0810
C -2.5612 -0.9813 0.5765
H 0.1017 -1.2254 3.1870
H 1.3982 -0.1065 2.0275
H -2.9310 -0.0499 1.0000
C -0.7519 0.4392 -2.0879
H -1.5898 -1.6813 3.0818
H -2.8004 -0.9975 -0.4831
C 0.4722 0.2464 -1.2050
H 1.9279 -2.0937 0.1811
C -1.4803 1.7102 -1.6899
H -3.0720 -1.8220 1.0486
C 2.3271 -1.3376 -0.4975
P -0.7638 -1.2527 0.8762
H -0.8429 2.5800 -1.9010
H 1.7585 -0.8265 -2.5316
H 1.1157 1.1195 -1.3825
H -2.4145 1.8303 -2.2346
H 1.6236 1.4773 1.3422
H -1.0417 1.6838 1.5381
C 0.1217 0.3152 0.2963
H 3.0605 0.6776 -0.3661
C 2.6818 -0.0942 0.3080
H -1.1442 0.0238 2.9751
H 0.5983 -1.8478 -1.7001
H 3.2181 -1.7623 -0.9600

Rotational constants (GHz): 0.858, 0.740, 0.552

CP(C)[C@@]12CCCC[C@@H]1CN[C@@H](O)NCC2, C12H25N2OP:

41
C12H25N2OP
H 0.3308 0.7803 -3.2151
H 1.2749 -2.8257 -0.3739
H 0.0560 1.5592 2.0799
H -3.2542 -1.7673 1.7759
H -0.9977 -2.8648 0.1084
H -0.4971 -0.7882 -3.2389
C -0.1338 -0.4229 1.2706
H 1.2029 -0.6666 -3.7006
P 1.0793 -0.5700 -1.3097
N 0.9402 2.9471 0.4644
H -1.2443 -0.6243 3.1080
C 1.0714 -2.4096 -1.3599
N 1.9014 0.9855 1.3311
H -1.4526 1.6955 0.2610
C -1.6840 -0.9614 -0.6390
H 0.8491 0.3064 3.0185
H 2.5824 2.9866 1.6649
H 1.1322 3.9276 0.3269
H -1.8779 -2.7293 2.2713
H 0.4417 -1.3552 1.3354
C -0.4234 -0.1416 -0.2411
H 2.9954 1.4203 -0.5679
H 2.7197 0.5770 1.7504
H -2.5641 -0.3272 -0.4840
H -1.6693 -1.1829 -1.7064
H -2.0802 0.2506 1.8522
C 0.6628 0.6574 1.9992
C 2.1659 2.3271 0.8953
H 0.1415 -2.8280 -1.7449
O 3.1812 2.2390 -0.0874
H 1.8865 -2.7112 -2.0183
H -0.1911 3.2469 -1.2197
H 1.0588 2.0508 -1.4528
C -2.1812 -1.9006 1.6296
C 0.3092 2.4054 -0.7388
C -0.7753 1.3421 -0.5227
C 0.4439 -0.2843 -3.0169
H -2.7031 -2.8220 -0.2627
C -1.4460 -0.6214 2.0350
H -1.3653 1.3394 -1.4443
C -1.8868 -2.2397 0.1672

Rotational constants (GHz): 0.668, 0.423, 0.340

CP(C)[C@@]12CCCC[C@H]1CN[C@H](O)NCC2, C12H25N2OP:

41
C12H25N2OP
H -1.0651 1.5434 2.2997
H -2.6057 -1.5588 -1.6466
H 0.8768 0.7445 3.0505
P 1.2184 1.0005 -1.2256
C 1.5696 -1.4788 -0.0021
H -0.1803 2.2254 0.9465
H -0.6574 -2.2142 -0.4875
N -2.7282 -0.7234 0.2633
H -0.2761 -1.4133 -1.9885
C 0.0379 0.1148 1.1758
H 1.8685 -1.8928 -0.9658
C -2.0920 -0.7971 -1.0556
C -0.8195 1.3897 1.2413
H -0.5085 -0.7054 1.6533
H 2.4957 0.8374 -3.2461
H 3.2729 -0.1781 0.3296
H 1.1041 -2.3039 0.5488
H -0.4971 0.7469 -2.9893
C 2.7751 -1.0274 0.8053
H 3.1209 -0.3106 -2.0666
C 1.2503 0.4654 2.0627
H 1.8721 -1.5013 2.6906
C -0.1192 1.5531 -2.3588
C 2.2093 0.1035 -2.4922
C -0.6331 -1.2310 -0.9684
C -3.1002 0.6048 0.6857
N -2.0107 1.4923 0.4067
C 0.4591 -0.4165 -0.2283
H -0.9404 1.9823 -1.7907
O -3.5127 0.5295 2.0363
H 3.5025 -1.8391 0.8599
H -3.9702 1.0088 0.1563
H 1.6488 -0.6929 -2.9859
C 2.2982 -0.6264 2.1905
H 1.7317 1.3549 1.6463
H -2.2048 0.1488 -1.5786
H -3.5423 -1.3176 0.3117
H -2.3539 2.4412 0.4534
H 0.3065 2.3236 -3.0025
H -2.9271 -0.1081 2.4569
H 3.1257 -0.2742 2.8082

Rotational constants (GHz): 0.676, 0.405, 0.331

CP(C)[C@@]12CCCC[C@@H]1CSc1cnsc12, C12H18NPS2:

34
C12H18NPS2
C 0.9912 -1.5955 -1.7929
N -0.7119 -2.6729 -2.9576
C -0.8164 2.4328 0.3661
H 3.2600 0.8654 -0.4810
H -0.8065 -2.9469 0.6040
H -0.4404 1.5213 -1.5333
C -0.1098 -0.0054 -0.0597
H -1.9102 0.9558 -0.7833
C 1.3410 0.3662 0.3734
H 1.0992 3.1207 -0.3238
H 0.9335 1.4167 2.2013
C -2.6790 -0.8083 1.1525
C 1.3801 1.6400 1.2315
C -0.4109 -2.4295 1.4781
S -1.5022 -1.6787 -1.9097
C 0.6343 2.8181 0.6193
P -0.8918 -0.6589 1.5430
H -3.1472 -1.2890 2.0127
H -1.2997 2.1975 1.3184
H -3.1270 0.1785 1.0452
H -2.8955 -1.4080 0.2689
H -1.3671 3.2635 -0.0773
S 2.6604 -1.1556 -1.5107
H 1.2632 -3.0866 -3.4135
H 1.9140 1.1138 -1.6009
H 0.6932 3.6760 1.2901
C 0.5827 -2.5225 -2.7904
H 2.4255 1.8975 1.4142
C 2.3002 0.4686 -0.8110
C -0.0930 -1.0283 -1.1613
C -0.8767 1.2347 -0.5708
H 1.7225 -0.4511 0.9950
H 0.6751 -2.5206 1.4837
H -0.7905 -2.9095 2.3799

Rotational constants (GHz): 0.524, 0.412, 0.308

CP(C)[C@@]12CCCC[C@H]1CSc1cnsc12, C12H18NPS2:

34
C12H18NPS2
H -0.9221 2.8630 0.0646
C 2.1830 0.3000 1.3214
H 1.3748 2.5123 -2.2735
C -2.0478 -2.2570 -0.2702
H -1.8886 0.8945 1.1461
H 0.4044 -1.9770 0.9473
C -1.5278 -0.1051 0.8986
H 2.2353 1.1813 -1.5015
H -1.4268 -0.6416 1.8481
H -0.2931 -3.2648 -1.0227
C -1.2566 2.3996 -0.8652
H -2.6721 -0.3058 -0.9233
H 1.5565 2.4805 -0.5075
H 1.9971 -2.5538 -0.8853
H 1.7298 -0.9691 -1.6029
C 1.7251 -1.5224 -0.6622
H 3.8485 1.0773 2.5685
H -0.7010 -1.7867 -1.8841
C 0.3435 -1.4758 -0.0266
C 2.8013 1.1227 2.3016
C 1.3966 1.8668 -1.3948
H -1.1807 3.1389 -1.6630
S 3.0530 -0.9204 0.4184
H -2.7467 -2.7726 -0.9295
N 2.0256 1.9914 2.9150
H -3.5018 -0.8664 0.5181
C -0.1274 -0.0277 0.2654
H -2.0176 -2.8207 0.6669
H -2.3022 2.1119 -0.7757
C -2.5321 -0.8415 0.0195
C 0.8442 0.5925 1.2112
P -0.2104 0.9727 -1.3607
C -0.6565 -2.2431 -0.8927
S 0.4924 1.8461 2.3305

Rotational constants (GHz): 0.547, 0.390, 0.328